# Reaction enthalpies from bond strengths (computed, isolated molecules, 298.15 K, bond dissociation enthalpies in kJ/mol, machine-learned potential, ±2 kJ/mol)

CC1CC(C=NO)C1 + chlorine, ClCl → ON=CC1CC(Cl)C1 + chloromethane, CCl; broken C-C in CC1CC(C=NO)C1 383, Cl-Cl in chlorine, ClCl 242; formed C-Cl in ON=CC1CC(Cl)C1 359, C-Cl in chloromethane, CCl 350; ΔH 625 - 709 = -84 kJ/mol